Computed tautomers (isolated molecules, 298.15 K, ±0.3 to 0.7 kcal/mol)

| tautomer A | tautomer B | ΔH (A to B) (kcal/mol) | ΔG (A to B) (kcal/mol) | B at equilibrium (%) |
| --- | --- | --- | --- | --- |
| Cn1cnc(S)n1 | Cn1cnc(=S)[nH]1 | 17.6 | 18.1 | <1 |
| COc1ccc(CC(=O)COC(C)=O)cc1 | C=C(O)OCC(=O)Cc1ccc(OC)cc1 | 27.1 | 27.7 | <1 |
| COc1ccc(CC(=O)COC(C)=O)cc1 | COc1ccc(C=C(O)COC(C)=O)cc1 | 4.6 | 5.3 | <1 |
| COc1ccc(CC(=O)COC(C)=O)cc1 | COc1ccc(CC(O)=COC(C)=O)cc1 | 9.1 | 8.9 | <1 |
| COc1ccc(CC(=O)COC(C)=O)cc1 | C=C(O)OCC(O)=Cc1ccc(OC)cc1 | 34.0 | 34.6 | <1 |
| CC(=O)OCS(=O)(=O)NCN(C)C | C=C(O)OCS(=O)(=O)NCN(C)C | 27.7 | 27.9 | <1 |
| C=CCC(=O)OCc1ccc(N)cc1 | C=CC=C(O)OCc1ccc(N)cc1 | 20.0 | 20.0 | <1 |
| CCc1nc(Cl)cs1 | CC=C1NC(Cl)=CS1 | 22.5 | 21.6 | <1 |
| COC(=O)C1CC(C)OC1=O | COC(=O)C1=C(O)OC(C)C1 | 9.1 | 9.6 | <1 |
| COC(=O)C1CC(C)OC1=O | COC(O)=C1CC(C)OC1=O | 10.6 | 11.2 | <1 |
| O=C(S)CC1CCC1 | OC(S)=CC1CCC1 | 18.2 | 17.9 | <1 |
| O=C(S)CC1CCC1 | OC(=S)CC1CCC1 | 4.1 | 4.5 | <1 |
| Nc1n[nH]cc1Cl | N=C1NN=CC1Cl | 16.6 | 16.5 | <1 |
| Nc1n[nH]cc1Cl | N=c1[nH][nH]cc1Cl | 21.6 | 22.0 | <1 |
| Nc1n[nH]cc1Cl | NC1=NN=CC1Cl | 17.2 | 17.2 | <1 |
| Nc1n[nH]cc1Cl | Nc1[nH]ncc1Cl | 2.2 | 1.9 | 4 |